Conformers of CC(=O)[C@@]1(O)SC[C@@H]1O, computed (isolated molecules, atoms numbered as in the SMILES, hydrogens last, from a machine-learned potential, ±0.4 kJ/mol)

{"conformer": "1", "shape": "C1-C2-C4-O5 168°; C2-C4-O5-H13 13°; C7-C8-O9-H17 -77°; hydrogen bond O5-H···O3 1.96 Å; hydrogen bond O9-H···O5 2.16 Å", "energy_above_the_lowest_kj_per_mol": 0.00}
{"conformer": "2", "shape": "C1-C2-C4-O5 -40°; C2-C4-O5-H13 -157°; C7-C8-O9-H17 -33°; hydrogen bond O5-H···O9 2.11 Å", "energy_above_the_lowest_kj_per_mol": 8.38}
{"conformer": "3", "shape": "C1-C2-C4-O5 -42°; C2-C4-O5-H13 -176°; C7-C8-O9-H17 165°", "energy_above_the_lowest_kj_per_mol": 10.36}
{"conformer": "4", "shape": "C1-C2-C4-O5 -41°; C2-C4-O5-H13 -165°; C7-C8-O9-H17 79°; hydrogen bond O5-H···O9 2.08 Å", "energy_above_the_lowest_kj_per_mol": 12.54}

17
CC(=O)[C@@]1(O)SC[C@@H]1O conformer 1, 0.00 kJ/mol
C 0.519 0.273 2.195
C -0.701 -0.024 1.378
O -1.755 -0.371 1.870
C -0.636 0.102 -0.137
O -1.764 -0.475 -0.703
S -0.304 1.824 -0.735
C 0.628 0.772 -1.916
C 0.621 -0.377 -0.900
O 0.553 -1.683 -1.373
H 1.213 -0.563 2.098
H 0.235 0.378 3.237
H 1.021 1.169 1.837
H -2.383 -0.609 0.033
H 1.600 1.159 -2.206
H 0.019 0.553 -2.789
H 1.499 -0.297 -0.261
H -0.365 -1.833 -1.629

17
CC(=O)[C@@]1(O)SC[C@@H]1O conformer 2, 8.38 kJ/mol
C -0.582 1.161 -2.212
C -0.554 0.995 -0.722
O -0.893 1.859 0.058
C -0.054 -0.340 -0.200
O -0.534 -1.363 -0.981
S 1.811 -0.169 0.001
C 1.124 0.185 1.671
C -0.187 -0.518 1.325
O -0.161 -1.897 1.637
H 0.356 0.822 -2.649
H -0.764 2.202 -2.456
H -1.374 0.534 -2.621
H -0.517 -2.153 -0.425
H 0.997 1.253 1.822
H 1.684 -0.263 2.487
H -1.095 -0.104 1.756
H 0.744 -2.203 1.508

17
CC(=O)[C@@]1(O)SC[C@@H]1O conformer 3, 10.36 kJ/mol
C -0.655 0.032 2.488
C -0.503 -0.569 1.122
O -0.732 -1.732 0.872
C -0.005 0.359 0.028
O -0.629 1.585 0.147
S 1.853 0.357 0.079
C 1.471 -0.701 -1.371
C 0.005 -0.278 -1.385
O -0.178 0.714 -2.376
H 0.232 0.609 2.749
H -0.824 -0.757 3.213
H -1.497 0.723 2.480
H -0.331 2.112 -0.605
H 1.610 -1.754 -1.147
H 2.011 -0.412 -2.267
H -0.709 -1.094 -1.493
H -1.119 0.806 -2.536

17
CC(=O)[C@@]1(O)SC[C@@H]1O conformer 4, 12.54 kJ/mol
C -0.658 -2.315 0.975
C -0.843 -1.056 0.182
O -1.776 -0.862 -0.567
C 0.239 -0.002 0.339
O 0.608 0.090 1.661
S 1.566 -0.414 -0.913
C 0.599 0.921 -1.716
C -0.074 1.313 -0.397
O 0.635 2.321 0.299
H -1.367 -3.064 0.639
H 0.363 -2.680 0.873
H -0.816 -2.092 2.030
H 1.107 0.911 1.751
H -0.103 0.522 -2.442
H 1.221 1.698 -2.152
H -1.138 1.540 -0.463
H 0.437 3.170 -0.097